Computed bond dissociation enthalpies (gas phase, 298.15 K, some bonds left out, ±2 kJ/mol):

**CN(C)C(=O)C=CCO**

bond  radicals formed                              bond dissociation enthalpy (kJ/mol)
C-H   CN(C)C(=O)C=C[CH]O + hydrogen atom, [H]      290
C-O   [CH2]C=CC(=O)N(C)C + hydroxyl radical, [OH]  329
C-N   methyl radical, [CH3] + C[N]C(=O)C=CCO       372
C-N   C[N]C + O=[C]C=CCO                           378
C-H   [CH2]N(C)C(=O)C=CCO + hydrogen atom, [H]     386
C-C   CN(C)[C]=O + [CH]=CCO                        410
C-C   [CH]=CC(=O)N(C)C + [CH2]O                    422
C-H   CN(C)C(=O)[C]=CCO + hydrogen atom, [H]       441
O-H   CN(C)C(=O)C=CC[O] + hydrogen atom, [H]       445
C-H   CN(C)C(=O)C=[C]CO + hydrogen atom, [H]       447

**CN(C)C(O)C=CC(=O)c1ccc(F)cc1**

bond  radicals formed                                        bond dissociation enthalpy (kJ/mol)
C-N   C[N]C + O=C(C=C[CH]O)c1ccc(F)cc1                       218
C-O   CN(C)[CH]C=CC(=O)c1ccc(F)cc1 + hydroxyl radical, [OH]  295
C-N   methyl radical, [CH3] + C[N]C(O)C=CC(=O)c1ccc(F)cc1    335
C-H   [CH2]N(C)C(O)C=CC(=O)c1ccc(F)cc1 + hydrogen atom, [H]  387
C-C   [CH]=CC(O)N(C)C + O=[C]c1ccc(F)cc1                     404
C-C   CN(C)[CH]O + [CH]=CC(=O)c1ccc(F)cc1                    406
C-C   CN(C)C(O)C=C[C]=O + Fc1cc[c]cc1                        413
C-H   CN(C)C(O)C=[C]C(=O)c1ccc(F)cc1 + hydrogen atom, [H]    441
O-H   CN(C)C([O])C=CC(=O)c1ccc(F)cc1 + hydrogen atom, [H]    442
C-H   CN(C)C(O)[C]=CC(=O)c1ccc(F)cc1 + hydrogen atom, [H]    449
C-H   CN(C)C(O)C=CC(=O)c1[c]cc(F)cc1 + hydrogen atom, [H]    468
C-H   CN(C)C(O)C=CC(=O)c1c[c]c(F)cc1 + hydrogen atom, [H]    483
C-F   CN(C)C(O)C=CC(=O)c1cc[c]cc1 + fluorine atom, [F]       531

**COC(=O)C(=O)C=CC(O)C(C)(C)C**

bond  radicals formed                                       bond dissociation enthalpy (kJ/mol)
C-C   COC(=O)C(=O)C=C[CH]O + tert-butyl radical, C[C](C)C   228
C-H   COC(=O)C(=O)C=C[C](O)C(C)(C)C + hydrogen atom, [H]    275
C-O   COC(=O)C(=O)C=C[CH]C(C)(C)C + hydroxyl radical, [OH]  324
C-C   CO[C]=O + CC(C)(C)C(O)C=C[C]=O                        334
C-C   COC(=O)C(=O)C=CC(O)[C](C)C + methyl radical, [CH3]    364
C-O   methoxy radical, C[O] + CC(C)(C)C(O)C=CC(=O)[C]=O     403
C-C   COC(=O)[C]=O + [CH]=CC(O)C(C)(C)C                     409
C-C   [CH]=CC(=O)C(=O)OC + CC(C)(C)[CH]O                    414
C-H   [CH2]OC(=O)C(=O)C=CC(O)C(C)(C)C + hydrogen atom, [H]  416
C-H   [CH2]C(C)(C)C(O)C=CC(=O)C(=O)OC + hydrogen atom, [H]  427
C-H   COC(=O)C(=O)C=[C]C(O)C(C)(C)C + hydrogen atom, [H]    445
O-H   COC(=O)C(=O)C=CC([O])C(C)(C)C + hydrogen atom, [H]    446
C-H   COC(=O)C(=O)[C]=CC(O)C(C)(C)C + hydrogen atom, [H]    455

**COC(=O)C(O)C=CC(=O)Cl**

bond  radicals formed                                 bond dissociation enthalpy (kJ/mol)
C-C   CO[C]=O + O=C(Cl)C=C[CH]O                       296
C-H   COC(=O)[C](O)C=CC(=O)Cl + hydrogen atom, [H]    296
C-O   COC(=O)[CH]C=CC(=O)Cl + hydroxyl radical, [OH]  325
C-Cl  COC(=O)C(O)C=C[C]=O + chlorine atom, [Cl]       351
C-C   COC(=O)[CH]O + [CH]=CC(=O)Cl                    368
C-O   methyl radical, [CH3] + [O]C(=O)C(O)C=CC(=O)Cl  387
C-C   [CH]=CC(O)C(=O)OC + O=[C]Cl                     418
C-H   [CH2]OC(=O)C(O)C=CC(=O)Cl + hydrogen atom, [H]  421
C-O   methoxy radical, C[O] + O=[C]C(O)C=CC(=O)Cl     431
C-H   COC(=O)C(O)[C]=CC(=O)Cl + hydrogen atom, [H]    469
O-H   COC(=O)C([O])C=CC(=O)Cl + hydrogen atom, [H]    470
C-H   COC(=O)C(O)C=[C]C(=O)Cl + hydrogen atom, [H]    478

**COC(O)C=CC(=O)C(F)F**

bond  radicals formed                               bond dissociation enthalpy (kJ/mol)
C-O   methoxy radical, C[O] + O=C(C=C[CH]O)C(F)F    255
C-O   CO[CH]C=CC(=O)C(F)F + hydroxyl radical, [OH]  324
C-C   COC(O)C=C[C]=O + F[CH]F                       343
C-O   methyl radical, [CH3] + [O]C(O)C=CC(=O)C(F)F  361
C-H   COC(O)C=CC(=O)[C](F)F + hydrogen atom, [H]    391
C-H   [CH2]OC(O)C=CC(=O)C(F)F + hydrogen atom, [H]  409
C-C   CO[CH]O + [CH]=CC(=O)C(F)F                    417
C-C   [CH]=CC(O)OC + O=[C]C(F)F                     417
O-H   COC([O])C=CC(=O)C(F)F + hydrogen atom, [H]    449
C-F   COC(O)C=CC(=O)[CH]F + fluorine atom, [F]      450
C-H   COC(O)C=[C]C(=O)C(F)F + hydrogen atom, [H]    459
C-H   COC(O)[C]=CC(=O)C(F)F + hydrogen atom, [H]    467

**COC(O)C=CC(=O)CC(=O)O**

bond  radicals formed                                 bond dissociation enthalpy (kJ/mol)
C-O   methoxy radical, C[O] + O=C(O)CC(=O)C=C[CH]O    260
C-O   CO[CH]C=CC(=O)CC(=O)O + hydroxyl radical, [OH]  326
C-C   COC(O)C=C[C]=O + [CH2]C(=O)O                    327
C-O   methyl radical, [CH3] + [O]C(O)C=CC(=O)CC(=O)O  356
C-C   [CH2]C(=O)C=CC(O)OC + O=[C]O                    357
C-H   COC(O)C=CC(=O)[CH]C(=O)O + hydrogen atom, [H]   382
C-C   [CH]=CC(O)OC + O=[C]CC(=O)O                     409
C-H   [CH2]OC(O)C=CC(=O)CC(=O)O + hydrogen atom, [H]  410
C-C   CO[CH]O + [CH]=CC(=O)CC(=O)O                    416
O-H   COC([O])C=CC(=O)CC(=O)O + hydrogen atom, [H]    448
C-H   COC(O)C=[C]C(=O)CC(=O)O + hydrogen atom, [H]    453
C-O   COC(O)C=CC(=O)C[C]=O + hydroxyl radical, [OH]   457
C-H   COC(O)[C]=CC(=O)CC(=O)O + hydrogen atom, [H]    460
O-H   COC(O)C=CC(=O)CC([O])=O + hydrogen atom, [H]    464

**COC(O)C=CC(=O)CF**

bond  radicals formed                            bond dissociation enthalpy (kJ/mol)
C-O   methoxy radical, C[O] + O=C(C=C[CH]O)CF    288
C-O   CO[CH]C=CC(=O)CF + hydroxyl radical, [OH]  325
C-C   COC(O)C=C[C]=O + [CH2]F                    346
C-O   methyl radical, [CH3] + [O]C(O)C=CC(=O)CF  356
C-H   COC(O)C=CC(=O)[CH]F + hydrogen atom, [H]   377
C-C   [CH]=CC(O)OC + O=[C]CF                     407
C-H   [CH2]OC(O)C=CC(=O)CF + hydrogen atom, [H]  411
C-C   CO[CH]O + [CH]=CC(=O)CF                    418
C-F   [CH2]C(=O)C=CC(O)OC + fluorine atom, [F]   434
O-H   COC([O])C=CC(=O)CF + hydrogen atom, [H]    448
C-H   COC(O)C=[C]C(=O)CF + hydrogen atom, [H]    460
C-H   COC(O)[C]=CC(=O)CF + hydrogen atom, [H]    463

**COCC(=O)C=CC(O)C1CCC1**

bond  radicals formed                                  bond dissociation enthalpy (kJ/mol)
C-C   COCC(=O)C=C[CH]O + [CH]1CCC1                     248
C-H   COCC(=O)C=C[C](O)C1CCC1 + hydrogen atom, [H]     270
C-O   COCC(=O)C=C[CH]C1CCC1 + hydroxyl radical, [OH]   325
C-C   [CH2]OC + O=[C]C=CC(O)C1CCC1                     327
C-O   methoxy radical, C[O] + [CH2]C(=O)C=CC(O)C1CCC1  328
C-O   methyl radical, [CH3] + [O]CC(=O)C=CC(O)C1CCC1   346
C-H   CO[CH]C(=O)C=CC(O)C1CCC1 + hydrogen atom, [H]    348
C-C   COC[C]=O + [CH]=CC(O)C1CCC1                      404
C-H   [CH2]OCC(=O)C=CC(O)C1CCC1 + hydrogen atom, [H]   405
C-C   [CH]=CC(=O)COC + O[CH]C1CCC1                     409
C-H   COCC(=O)C=CC(O)[C]1CCC1 + hydrogen atom, [H]     416
C-H   COCC(=O)C=CC(O)C1C[CH]C1 + hydrogen atom, [H]    418
C-H   COCC(=O)C=CC(O)C1[CH]CC1 + hydrogen atom, [H]    421
C-H   COCC(=O)C=[C]C(O)C1CCC1 + hydrogen atom, [H]     444
O-H   COCC(=O)C=CC([O])C1CCC1 + hydrogen atom, [H]     445
C-H   COCC(=O)[C]=CC(O)C1CCC1 + hydrogen atom, [H]     449